# Conformers of CCC(=O)CCC(=O)S, calculated (isolated molecules, atoms numbered as in the SMILES, hydrogens last, ±0.1 kcal/mol)

conformer: shape | energy above the lowest (kcal/mol)
1: C1-C2-C3-O4 -6°; C2-C3-C5-C6 153°; C3-C5-C6-C7 -66°; C5-C6-C7-O8 -6°; C6-C7-S9-H19 178° | 0.00
2: C1-C2-C3-O4 91°; C2-C3-C5-C6 162°; C3-C5-C6-C7 -66°; C5-C6-C7-O8 -16°; C6-C7-S9-H19 176° | 0.85
3: C1-C2-C3-O4 0°; C2-C3-C5-C6 180°; C3-C5-C6-C7 180°; C5-C6-C7-O8 0°; C6-C7-S9-H19 180° | 1.05
4: C1-C2-C3-O4 126°; C2-C3-C5-C6 -161°; C3-C5-C6-C7 67°; C5-C6-C7-O8 11°; C6-C7-S9-H19 -178° | 1.33

19
CCC(=O)CCC(=O)S conformer 1, 0.00 kcal/mol
C -0.2644 1.2714 -2.7136
C -0.5221 0.0760 -1.8172
C -0.5126 0.4149 -0.3490
O -0.2172 1.5139 0.0660
C -0.9123 -0.6972 0.6035
C -0.2803 -0.5164 1.9690
C 1.2221 -0.6681 1.8870
O 1.8079 -1.0053 0.8909
S 2.0521 -0.3110 3.4246
H -1.0288 2.0329 -2.5736
H 0.6949 1.7255 -2.4775
H -0.2606 0.9724 -3.7599
H 0.2379 -0.6983 -1.9560
H -1.4776 -0.4049 -2.0454
H -0.6460 -1.6612 0.1725
H -2.0014 -0.6709 0.6902
H -0.6543 -1.2518 2.6830
H -0.5014 0.4728 2.3699
H 3.2641 -0.5948 2.9358

19
CCC(=O)CCC(=O)S conformer 2, 0.85 kcal/mol
C -0.4961 -1.7089 1.7438
C 0.4739 -1.9921 0.5938
C 0.8348 -0.6984 -0.0899
O 1.7975 -0.0425 0.2438
C -0.0850 -0.2323 -1.2017
C 0.1048 1.2378 -1.5127
C -0.3268 2.0972 -0.3448
O -1.0117 1.7006 0.5620
S 0.2470 3.7808 -0.4629
H -0.7684 -2.6351 2.2456
H -0.0342 -1.0434 2.4700
H -1.4068 -1.2306 1.3864
H 1.3891 -2.4422 0.9730
H 0.0141 -2.6741 -0.1234
H 0.1357 -0.8411 -2.0823
H -1.1171 -0.4441 -0.9224
H 1.1464 1.4589 -1.7442
H -0.4956 1.5381 -2.3736
H -0.4017 4.1714 0.6395

19
CCC(=O)CCC(=O)S conformer 3, 1.05 kcal/mol
C -1.2055 -1.8332 2.5630
C -0.2382 -1.5877 1.4208
C -0.4824 -0.2836 0.6976
O -1.3690 0.4772 1.0199
C 0.4461 0.0197 -0.4571
C 0.1263 1.3403 -1.1254
C 1.0597 1.6322 -2.2747
O 1.9527 0.9085 -2.6294
S 0.7059 3.1915 -3.0767
H -1.1384 -1.0400 3.3038
H -0.9873 -2.7821 3.0488
H -2.2311 -1.8560 2.2019
H 0.7978 -1.5807 1.7705
H -0.2873 -2.3890 0.6786
H 0.3915 -0.8016 -1.1744
H 1.4744 0.0100 -0.0901
H -0.8985 1.3525 -1.4994
H 0.1863 2.1645 -0.4132
H 1.6968 3.0576 -3.9646

19
CCC(=O)CCC(=O)S conformer 4, 1.33 kcal/mol
C 0.7683 2.7383 -0.2389
C -0.2304 1.7863 -0.8936
C -0.6040 0.6215 -0.0116
O -1.7574 0.3536 0.2455
C 0.5327 -0.2092 0.5572
C 0.0508 -1.5659 1.0285
C -0.4002 -2.4160 -0.1384
O -0.2088 -2.1300 -1.2914
S -1.2235 -3.9164 0.3648
H 0.9687 3.5834 -0.8941
H 1.7177 2.2462 -0.0332
H 0.3768 3.1283 0.7003
H 0.2016 1.3703 -1.8075
H -1.1502 2.3018 -1.1605
H 1.3135 -0.3118 -0.1965
H 0.9667 0.3457 1.3921
H 0.8442 -2.1097 1.5443
H -0.7830 -1.4641 1.7223
H -1.3836 -4.3520 -0.8895